Conformers of CO[C@H]1CC[C@H]2[C@H]3SCC[C@@H](P(C)C)[C@H]3C[C@H](F)[C@H]21 (calculated, gas phase, atoms numbered as in the SMILES, hydrogens last, ±0.4 kJ/mol)

conformer: shape | ΔE (kJ/mol)
- 1: C1-O2-C3-C4 83°; C10-C11-P12-C13 -73° | 0.00
- 2: C1-O2-C3-C4 83°; C10-C11-P12-C13 33° | 3.64
- 3: C1-O2-C3-C4 145°; C10-C11-P12-C13 33° | 4.54
- 4: C1-O2-C3-C4 83°; C10-C11-P12-C13 168° | 9.01
- 5: C1-O2-C3-C4 146°; C10-C11-P12-C13 169° | 9.77